# Heats of reaction (calculated, gas phase, 298.15 K, ±1 kcal/mol)

| reaction | ΔH (kcal/mol) | ΔG (kcal/mol) | log10 K |
| --- | --- | --- | --- |
| FC(F)(F)c1cccnc1-c1ccccc1 + O[N+](=O)[O-] -> O=[N+]([O-])c1ccccc1-c1ncccc1C(F)(F)F + O | -27.7 | -25.9 | 19.0 |
| FC(F)(F)c1cccnc1-c1ccccc1 + O[N+](=O)[O-] -> O=[N+]([O-])c1cnc(-c2ccccc2)c(C(F)(F)F)c1 + O | -26.9 | -25.4 | 18.6 |
| FC(F)(F)c1cccnc1-c1ccccc1 + C -> Cc1cccnc1-c1ccccc1 + FC(F)F | 2.0 | 0.0 | -0.0 |
| FC(F)(F)c1cccnc1-c1ccccc1 + ClCl -> FC(F)(F)c1cc(Cl)cnc1-c1ccccc1 + Cl | -27.7 | -27.1 | 19.9 |